Proton affinities of CC(=O)NCc1ccc([N+](=O)[O-])cc1 (computed, gas phase, 298.15 K, from a machine-learned potential, ±2 kJ/mol)

ion formed: atom | proton affinity (kJ/mol)
CC(=[OH+])NCc1ccc([N+](=O)[O-])cc1: O | 875